# Reaction thermochemistry, computed (isolated molecules, 298.15 K, ±3 kJ/mol)

reaction	type	ΔH (kJ/mol)	Gibbs energy of reaction (kJ/mol)
NC(=O)c1ccc(O)nc1 + O -> N + O=C(O)c1ccc(O)nc1	hydrolysis of the C(=O)-N bond	-1.2	-0.3
NC(=O)c1ccc(O)nc1 + ClCl -> NC(=O)c1cnc(O)cc1Cl + Cl	chlorination of the aromatic ring	-109.7	-107.3
NC(=O)c1ccc([N+](=O)[O-])nc1 + C -> Cc1ccc([N+](=O)[O-])nc1 + NC=O	exchange of groups with methane	24.6	11.9
NC(=O)c1ccc([N+](=O)[O-])nc1 + ClCl -> NC(=O)c1ccc([N+](=O)[O-])nc1Cl + Cl	chlorination of the aromatic ring	-114.6	-111.1